# Deprotonation enthalpies of O=C(S)Cc1ccco1 (calculated, isolated molecules, 298.15 K, from a machine-learned potential, ±0.5 kcal/mol)

| ion formed | atom | deprotonation enthalpy (kcal/mol) |
| --- | --- | --- |
| O=C([S-])Cc1ccco1 | S | 332.6 |
| O=C(S)[CH-]c1ccco1 | C | 345.9 |